# Enthalpies of isomers (computed, isolated molecules, 298.15 K, ±0.8 kJ/mol)

## C3H5N3S

isomer: relative enthalpy (kJ/mol)
- CS/C=C/N=[N+]=[N-]: 2.1
- CS/C=C\N=[N+]=[N-]: 0.0

## C10H15N3

- CN(C)[C@@H]1N[C@@H]1c1ccc(N)cc1: 7.6
- CN(C)[C@@H]1N[C@H]1c1ccc(N)cc1: 0.0